**Calculated conformers of CN(C)[C@]1(O)CC[C@H](NN)C1 (gas phase, atoms numbered as in the SMILES, hydrogens last, machine-learned potential, ±0.1 kcal/mol)**

conformer: shape | relative energy (kcal/mol)
1: C1-N2-C4-O5 68°; N2-C4-O5-H18 -72°; C7-C8-N9-N10 78°; C8-N9-N10-H25 29° | 0.00
2: C1-N2-C4-O5 166°; N2-C4-O5-H18 -49°; C7-C8-N9-N10 173°; C8-N9-N10-H25 87° | 0.50
3: C1-N2-C4-O5 65°; N2-C4-O5-H18 -74°; C7-C8-N9-N10 170°; C8-N9-N10-H25 86° | 0.80
4: C1-N2-C4-O5 -175°; N2-C4-O5-H18 53°; C7-C8-N9-N10 76°; C8-N9-N10-H25 30° | 1.22
5: C1-N2-C4-O5 -62°; N2-C4-O5-H18 -74°; C7-C8-N9-N10 -180°; C8-N9-N10-H25 30° | 1.30